Bond lengths and angles (computed, gas phase, atoms numbered as in the SMILES, hydrogens last)

**C1NC[C@@]23CC[C@@H]2CC[C@@H]3O1**

| bond | length (Å) |
| --- | --- |
| C1-N2 | 1.439 |
| N2-C3 | 1.470 |
| C3-C4 | 1.514 |
| C4-C5 | 1.551 |
| C5-C6 | 1.547 |
| C6-C7 | 1.545 |
| C7-C8 | 1.541 |
| C8-C9 | 1.539 |
| C9-C10 | 1.514 |
| C10-O11 | 1.409 |
| O11-C1 | 1.433 |
| C7-C4 | 1.560 |
| C10-C4 | 1.522 |
| C1-H12 | 1.086 |
| C1-H13 | 1.095 |
| N2-H14 | 1.013 |
| C3-H15 | 1.093 |
| C3-H16 | 1.090 |
| C5-H17 | 1.090 |
| C5-H18 | 1.088 |
| C6-H19 | 1.088 |
| C6-H20 | 1.090 |
| C7-H21 | 1.089 |
| C8-H22 | 1.090 |
| C8-H23 | 1.091 |
| C9-H24 | 1.088 |
| C9-H25 | 1.091 |
| C10-H26 | 1.104 |

| angle | value (degrees) |
| --- | --- |
| N2-C1-O11 | 115.5 |
| C1-N2-C3 | 112.7 |
| N2-C3-C4 | 108.5 |
| C3-C4-C5 | 113.6 |
| C3-C4-C7 | 126.2 |
| C3-C4-C10 | 107.4 |
| C5-C4-C7 | 89.7 |
| C5-C4-C10 | 114.6 |
| C7-C4-C10 | 104.7 |
| C4-C5-C6 | 89.7 |
| C5-C6-C7 | 90.4 |
| C6-C7-C8 | 113.5 |
| C6-C7-C4 | 89.4 |
| C8-C7-C4 | 104.8 |

**C1NC[C@@]23CC[C@@H]2CC[C@H]3O1**

| bond | length (Å) |
| --- | --- |
| C1-N2 | 1.446 |
| N2-C3 | 1.455 |
| C3-C4 | 1.513 |
| C4-C5 | 1.547 |
| C5-C6 | 1.547 |
| C6-C7 | 1.548 |
| C7-C8 | 1.528 |
| C8-C9 | 1.534 |
| C9-C10 | 1.521 |
| C10-O11 | 1.426 |
| O11-C1 | 1.401 |
| C7-C4 | 1.564 |
| C10-C4 | 1.529 |
| C1-H12 | 1.105 |
| C1-H13 | 1.087 |
| N2-H14 | 1.011 |
| C3-H15 | 1.103 |
| C3-H16 | 1.091 |
| C5-H17 | 1.090 |
| C5-H18 | 1.090 |
| C6-H19 | 1.088 |
| C6-H20 | 1.090 |
| C7-H21 | 1.088 |
| C8-H22 | 1.089 |
| C8-H23 | 1.090 |
| C9-H24 | 1.088 |
| C9-H25 | 1.092 |
| C10-H26 | 1.098 |

| angle | value (degrees) |
| --- | --- |
| N2-C1-O11 | 109.9 |
| C1-N2-C3 | 109.3 |
| N2-C3-C4 | 109.1 |
| C3-C4-C5 | 114.0 |
| C3-C4-C7 | 118.7 |
| C3-C4-C10 | 113.0 |
| C5-C4-C7 | 89.9 |
| C5-C4-C10 | 113.9 |
| C7-C4-C10 | 105.4 |
| C4-C5-C6 | 90.1 |
| C5-C6-C7 | 90.4 |
| C6-C7-C8 | 114.7 |
| C6-C7-C4 | 89.4 |
| C8-C7-C4 | 106.0 |

**C1NC[C@@]23CC[C@H]2CC[C@@H]3O1**

| bond | length (Å) |
| --- | --- |
| C1-N2 | 1.446 |
| N2-C3 | 1.481 |
| C3-C4 | 1.539 |
| C4-C5 | 1.578 |
| C5-C6 | 1.579 |
| C6-C7 | 1.549 |
| C7-C8 | 1.527 |
| C8-C9 | 1.576 |
| C9-C10 | 1.532 |
| C10-O11 | 1.406 |
| O11-C1 | 1.446 |
| C7-C4 | 1.515 |
| C10-C4 | 1.539 |
| C1-H12 | 1.086 |
| C1-H13 | 1.094 |
| N2-H14 | 1.012 |
| C3-H15 | 1.089 |
| C3-H16 | 1.090 |
| C5-H17 | 1.090 |
| C5-H18 | 1.088 |
| C6-H19 | 1.089 |
| C6-H20 | 1.087 |
| C7-H21 | 1.100 |
| C8-H22 | 1.088 |
| C8-H23 | 1.091 |
| C9-H24 | 1.091 |
| C9-H25 | 1.088 |
| C10-H26 | 1.104 |

| angle | value (degrees) |
| --- | --- |
| N2-C1-O11 | 116.8 |
| C1-N2-C3 | 116.4 |
| N2-C3-C4 | 103.3 |
| C3-C4-C5 | 103.8 |
| C3-C4-C7 | 130.9 |
| C3-C4-C10 | 101.0 |
| C5-C4-C7 | 84.3 |
| C5-C4-C10 | 140.9 |
| C7-C4-C10 | 101.7 |
| C4-C5-C6 | 85.5 |
| C5-C6-C7 | 83.2 |
| C6-C7-C8 | 154.2 |
| C6-C7-C4 | 88.7 |
| C8-C7-C4 | 107.7 |